Enthalpies of homolysis, computed (isolated molecules, 298.15 K, ±0.5 kcal/mol)

OCCC#CCCl:

{"bond": "C-Cl", "radicals_formed": "[CH2]C#CCCO + [Cl]", "enthalpy_of_homolysis_kcal_per_mol": 70.3}
{"bond": "C-C", "radicals_formed": "[CH2]O + [CH2]C#CCCl", "enthalpy_of_homolysis_kcal_per_mol": 76.6}
{"bond": "C-H", "radicals_formed": "OCCC#C[CH]Cl + [H]", "enthalpy_of_homolysis_kcal_per_mol": 87.2}
{"bond": "C-H", "radicals_formed": "OC[CH]C#CCCl + [H]", "enthalpy_of_homolysis_kcal_per_mol": 90.4}
{"bond": "C-H", "radicals_formed": "O[CH]CC#CCCl + [H]", "enthalpy_of_homolysis_kcal_per_mol": 95.9}
{"bond": "C-O", "radicals_formed": "[OH] + [CH2]CC#CCCl", "enthalpy_of_homolysis_kcal_per_mol": 96.2}
{"bond": "O-H", "radicals_formed": "[O]CCC#CCCl + [H]", "enthalpy_of_homolysis_kcal_per_mol": 106.1}
{"bond": "C-C", "radicals_formed": "[C]#CCCO + [CH2]Cl", "enthalpy_of_homolysis_kcal_per_mol": 119.9}
{"bond": "C-C", "radicals_formed": "[CH2]CO + [C]#CCCl", "enthalpy_of_homolysis_kcal_per_mol": 127.1}

C#CCC(O)(C#N)CO:

{"bond": "C-C", "radicals_formed": "C#C[CH2] + N#C[C](O)CO", "enthalpy_of_homolysis_kcal_per_mol": 68.9}
{"bond": "C-C", "radicals_formed": "C#CC[C](O)C#N + [CH2]O", "enthalpy_of_homolysis_kcal_per_mol": 78.1}
{"bond": "C-O", "radicals_formed": "C#CC[C](C#N)CO + [OH]", "enthalpy_of_homolysis_kcal_per_mol": 89.1}
{"bond": "C-H", "radicals_formed": "C#C[CH]C(O)(C#N)CO + [H]", "enthalpy_of_homolysis_kcal_per_mol": 92.1}
{"bond": "C-O", "radicals_formed": "C#CCC([CH2])(O)C#N + [OH]", "enthalpy_of_homolysis_kcal_per_mol": 97.8}
{"bond": "C-H", "radicals_formed": "C#CCC(O)(C#N)[CH]O + [H]", "enthalpy_of_homolysis_kcal_per_mol": 99.2}
{"bond": "O-H", "radicals_formed": "C#CCC(O)(C#N)C[O] + [H]", "enthalpy_of_homolysis_kcal_per_mol": 107.9}
{"bond": "O-H", "radicals_formed": "C#CCC([O])(C#N)CO + [H]", "enthalpy_of_homolysis_kcal_per_mol": 111.2}
{"bond": "C-C", "radicals_formed": "C#CC[C](O)CO + [C]#N", "enthalpy_of_homolysis_kcal_per_mol": 113.0}
{"bond": "C-C", "radicals_formed": "[C]#C + [CH2]C(O)(C#N)CO", "enthalpy_of_homolysis_kcal_per_mol": 126.3}
{"bond": "C-H", "radicals_formed": "[C]#CCC(O)(C#N)CO + [H]", "enthalpy_of_homolysis_kcal_per_mol": 133.7}